# Calculated geometry (isolated molecules, Å, at the energy minimum)

31
C10H16ClN3O
C -2.5904 3.1072 0.2840
C -1.0204 1.1514 -0.6263
C 0.2030 1.6879 -1.3558
H 1.3121 -1.8149 1.8665
C 0.5411 -0.7691 0.2552
C -1.8876 2.2231 -0.1388
H -1.4949 -0.3704 0.8042
H -3.2121 3.8911 0.6396
H -0.1777 -1.8454 -2.2855
H -0.3519 -0.6738 3.0104
H -1.0514 -3.2486 -1.6595
H -0.6575 -2.4559 0.6744
N 0.9602 0.5273 -1.8246
H 0.8306 -2.8423 -0.1740
H -0.1113 2.2619 -2.2247
C -0.7737 -2.2153 -1.4560
H 1.0729 0.3571 3.3062
N -0.1097 0.9714 1.6802
C 0.4319 -0.0639 2.5332
Cl 2.5865 -1.4934 -1.5119
H -0.8392 1.5086 2.1294
H 1.6831 0.8112 -2.4736
H 2.5037 0.2917 0.8328
H 0.7823 2.3327 -0.6913
N 1.2102 -0.8538 1.5743
H -1.5837 0.5519 -1.3431
C -0.6148 0.2330 0.5317
H -1.6940 -1.6330 -1.4113
O 2.4640 0.6667 -0.0672
C 1.5922 -0.1526 -0.7341
C -0.0034 -2.1419 -0.1443
SMILES: C#C[C@H]1CN[C@](O)(Cl)[C@@]2(CC)NCN[C@@H]12

26
C9H14O3
H -1.1545 1.4941 -1.5464
H 3.1020 1.8416 2.6966
C -2.1496 -0.3753 -1.1010
C 1.8423 1.0225 1.2194
C -1.5838 0.9892 -0.6808
O -0.8879 0.3786 1.5007
H 2.1257 3.0566 1.7025
H 2.5675 -0.8804 0.5626
H -1.4801 -3.0561 -0.7440
H 1.1484 0.7803 -0.7996
H -0.4132 -3.2346 -2.2428
H -2.4007 1.5960 -0.2901
O -2.7204 -1.0585 -0.0138
H 0.8025 2.3563 -0.1116
H 1.2921 -0.9709 1.7607
O 0.0292 -1.5791 -0.9835
C -0.5560 0.8372 0.4254
C 2.1827 -0.4144 1.4714
C -1.0800 -1.1857 -1.7985
H -2.2377 -0.7967 0.7826
C 2.3859 2.0269 1.9081
C -0.8552 -2.5923 -1.4930
H -2.9481 -0.2037 -1.8273
H -0.7935 -0.8157 -2.7792
C 0.8534 1.2892 0.1241
H 2.9292 -0.5052 2.2574
SMILES: C=C(C)CC(=O)C[C@H](O)[C@@H]1CO1

26
C7H15BrO2Si
C 0.6182 0.1396 0.1791
C -2.3334 -0.2842 0.6403
H -0.5265 0.9288 3.1033
H 1.8407 -1.5680 -2.6161
H -0.0506 2.4868 2.4269
H 2.7581 -0.7198 -1.3959
C -1.3530 2.3605 -0.5613
H 3.0407 -4.0191 -0.4644
C 1.8407 -1.2854 -1.5620
H -3.2668 0.1261 1.0289
H -0.5430 3.0890 -0.5983
H -0.2723 -1.0984 -1.2961
C 0.6115 -0.4595 -1.2201
H 0.8626 -0.6272 0.9132
C -0.8096 1.7062 2.3923
H -2.5267 -0.6421 -0.3715
H 0.5032 0.3385 -1.9556
O 1.0810 -2.9752 -0.0116
Si -0.9874 1.0120 0.6735
Br 2.0985 1.4350 0.3370
H -1.7558 2.1349 2.7268
H -2.2692 2.8876 -0.2908
H -2.0659 -1.1463 1.2531
H -1.4906 1.9541 -1.5642
O 3.0734 -3.2169 -1.0006
C 1.9223 -2.5572 -0.7657
SMILES: C[Si](C)(C)[C@H](Br)CCC(=O)O

15
C5H8FN
H -0.2599 1.2269 -0.5862
C 3.1148 0.5759 -1.1640
C -1.5624 -0.3098 0.1777
H 0.9667 -0.1887 1.0967
H 3.9746 0.9782 -1.6390
H -1.7553 1.2388 1.5027
N -1.5435 0.2499 1.5283
H -2.2496 -0.1844 2.1052
H -1.5557 -1.3957 0.2623
C 0.9464 -0.4121 0.0308
C -0.3259 0.1367 -0.5854
C 2.1464 0.1096 -0.6206
F 0.9310 -1.8020 -0.0869
H -2.4519 -0.0338 -0.3970
H -0.3759 -0.1895 -1.6247
SMILES: C#C[C@H](F)CCN

23
C10H9NO2S
C 0.0542 1.5694 -1.8308
H -2.1533 2.1872 0.6755
C -0.3275 1.0747 0.8872
C 1.8307 -0.2376 0.9935
H -0.4820 0.8521 1.9332
H -0.3409 -3.2421 -0.4803
H 2.8425 0.0178 0.6842
C 0.8119 0.5923 0.2451
H 0.1933 1.7647 -2.8839
O -0.1945 -1.5855 2.6681
N -2.8488 3.4138 -2.5032
O 2.1451 -2.2968 -0.2392
C -2.0577 2.8087 -1.9119
H -1.6686 -3.2915 0.7172
H -1.1508 -1.7200 0.0390
C -0.8293 -2.7158 0.3370
H 1.8701 0.4564 -1.6186
H 1.7120 -0.1007 2.0660
C -1.0810 2.0558 -1.1790
C -1.2708 1.8088 0.1813
C 0.9921 0.8403 -1.1165
S 0.3488 -2.5647 1.6955
C 1.6048 -1.6872 0.6405
SMILES: C[S@](=O)C(=O)Cc1ccc(C#N)cc1

28
C9H17NO
H 0.5872 -2.1528 0.2710
C -0.1905 -1.6676 -0.3147
H -2.4637 -0.2936 -0.7364
H 0.5496 -1.7011 2.3813
H -0.0816 -0.6026 3.6093
H -1.9140 1.3114 -0.2463
C 0.2175 -0.6727 2.5654
H 2.0176 1.6218 -1.3055
C -1.0967 0.6519 -2.1081
H -1.8697 1.1746 -2.6712
C 1.1833 0.9185 -1.2992
H -1.0900 -2.2814 -0.2399
H -0.9025 -0.2958 -2.6294
C 0.7126 0.6926 0.1270
H 0.3890 1.7274 -2.9949
H 0.3654 1.6650 0.4924
H 2.1973 -0.7422 0.8080
C -0.9419 -0.3108 1.6475
H -1.7483 -1.0388 1.7755
H 1.5455 -0.0239 -1.7364
C -0.5024 -0.2515 0.1814
C -1.5945 0.3681 -0.6962
H 0.1312 -1.6825 -1.3536
C 1.8007 0.2428 1.0848
O 1.3141 0.2142 2.4166
H 2.6294 0.9502 1.0847
H -1.3282 0.6678 1.9433
N 0.0836 1.5110 -2.0564
SMILES: C[C@]12CCNC[C@@H]1COCC2